**Binding of pairs of molecules (calculated, isolated molecules, best geometry found, against the relaxed molecules far apart, machine-learned potential, ±0.1 kcal/mol)**

pair: energy gained on contact (kcal/mol); closest contact
C=CCSC=C with CNC(C)=O: 6.2; H···H 2.28 Å
CC#CCl with OC=O: 5.7; C···H 2.27 Å
OC(O)CCCl with c1ccccc1: 4.8; H···C 2.44 Å
OCCCCS with C=O: 5.4; H···O 1.99 Å